Calculated reaction thermochemistry (isolated molecules, 298.15 K, machine-learned potential, ±0.03 eV)

reaction: type; reaction enthalpy (eV)
CC1(C#N)CNCS1 + ClCl (chlorine) ⇌ CC1(C#N)SCNC1Cl + Cl (hydrogen chloride): chlorination of a saturated carbon; -1.212
CC1(C#N)CNCS1 + ClCl (chlorine) ⇌ CC1(C#N)CNC(Cl)S1 + Cl (hydrogen chloride): chlorination of a saturated carbon; -1.263
CC1(C#N)CNCS1 + OO (hydrogen peroxide) ⇌ CC1(C#N)CNCS1=O + O (water): oxidation of the sulfur atom with hydrogen peroxide; -2.048
CC1(C#N)CNCS1 + C (methane) ⇌ C#N (hydrogen cyanide) + CC1(C)CNCS1: exchange of groups with methane; 0.308
CC1(C#N)CNCS1 + O (water) ⇌ CC1(C(N)=O)CNCS1: addition of water to the C≡N bond; -0.892
CC1(C#N)NC1Br + ClCl (chlorine) ⇌ N#CC1(CCl)NC1Br + Cl (hydrogen chloride): chlorination of a saturated carbon; -1.092
CC1(C#N)NC1Br + N (ammonia) ⇌ CC1(C#N)NC1N + Br (hydrogen bromide): exchange of bromine for amino; -0.067
CC1(C#N)NC1Br + O (water) ⇌ CC1(C(N)=O)NC1Br: addition of water to the C≡N bond; -0.990
CC1(C#N)NC1Br + Cl (hydrogen chloride) ⇌ CC1(C#N)NC1Cl + Br (hydrogen bromide): exchange of bromine for chlorine; 0.051
CC1(C#N)NC1Br + C (methane) ⇌ C#N (hydrogen cyanide) + CC1(C)NC1Br: exchange of groups with methane; 0.200
CC1(C#N)NC1Br + ClCl (chlorine) ⇌ CC1(C#N)NC1(Cl)Br + Cl (hydrogen chloride): chlorination of a saturated carbon; -1.063
CC1(C#N)NCCC1N + C (methane) ⇌ C#N (hydrogen cyanide) + CC1(C)NCCC1N: exchange of groups with methane; 0.473
CC1(C#N)NCCC1N + O (water) ⇌ CC1(C(N)=O)NCCC1N: addition of water to the C≡N bond; -0.883
CC1(C#N)NCCC1N + ClCl (chlorine) ⇌ CC1(C#N)NCC(Cl)C1N + Cl (hydrogen chloride): chlorination of a saturated carbon; -1.270
CC1(C#N)NCCC1N + ClCl (chlorine) ⇌ CC1(C#N)NCCC1(N)Cl + Cl (hydrogen chloride): chlorination of a saturated carbon; -1.381
CC1(C(=O)C2CCCCCS2)CNCS1 + C#N (hydrogen cyanide) ⇌ CC1(C(O)(C#N)C2CCCCCS2)CNCS1: addition of hydrogen cyanide to the carbonyl group; -0.391
CC1(C(=O)C2CCCCCS2)CNCS1 + [H][H] (hydrogen) ⇌ CC1(C(O)C2CCCCCS2)CNCS1: hydrogenation of the C=O bond; -0.554
CC1(C(=O)C2CCCCCS2)CNCS1 + ClCl (chlorine) ⇌ CC1(C(=O)C2CCC(Cl)CCS2)CNCS1 + Cl (hydrogen chloride): chlorination of a saturated carbon; -1.370
CC1(C(=O)C2CCCCCS2)CNCS1 + NO (hydroxylamine) ⇌ CC1(C(=NO)C2CCCCCS2)CNCS1 + O (water): oxime formation; -0.225
CC1(C(=O)C2CCCCCS2)CNCS1 + CN (methylamine) ⇌ CN=C(C1CCCCCS1)C1(C)CNCS1 + O (water): imine formation with methylamine; 0.297
CC1(C(=O)C2CCCCCS2)CNCS1 + C (methane) ⇌ CC1(C=O)CNCS1 + CC1CCCCCS1: exchange of groups with methane; 0.415
CC1(C(=O)C2CCCCCS2)CNCS1 + O (water) ⇌ CC1(C(O)(O)C2CCCCCS2)CNCS1: hydration of the carbonyl group; 0.043
CC1(C(=O)C2CCCCCS2)CNCS1 + ClCl (chlorine) ⇌ CC1(C(=O)C2SCCCCC2Cl)CNCS1 + Cl (hydrogen chloride): chlorination of a saturated carbon; -1.348
CC1(C(=O)O)CCOC1 + CO (methanol) ⇌ COC(=O)C1(C)CCOC1 + O (water): esterification with methanol; -0.194
CC1(C(=O)O)CCOC1 ⇌ CC1CCOC1 + O=C=O (carbon dioxide): loss of carbon dioxide; -0.240
CC1(C(=O)O)CCOC1 + ClCl (chlorine) ⇌ CC1(C(=O)O)COCC1Cl + Cl (hydrogen chloride): chlorination of a saturated carbon; -1.254
CC1(C(=O)O)CCOC1 + ClCl (chlorine) ⇌ CC1(C(=O)O)CCOC1Cl + Cl (hydrogen chloride): chlorination of a saturated carbon; -1.454
CC1(C(=O)O)CCOC1 + C (methane) ⇌ CC1(C)CCOC1 + O=CO (formic acid): exchange of groups with methane; 0.356
CC1(C(=O)O)CCOC1 + CN (methylamine) ⇌ CNC(=O)C1(C)CCOC1 + O (water): condensation of the acid with methylamine; -0.364
CC1(C(=O)O)CSCN1 + ClCl (chlorine) ⇌ CC1(C(=O)O)NCSC1Cl + Cl (hydrogen chloride): chlorination of a saturated carbon; -1.241
CC1(C(=O)O)CSCN1 ⇌ CC1CSCN1 + O=C=O (carbon dioxide): loss of carbon dioxide; -0.270
CC1(C(=O)O)CSCN1 + C (methane) ⇌ CC1(C)CSCN1 + O=CO (formic acid): exchange of groups with methane; 0.301
CC1(C(=O)O)CSCN1 + CN (methylamine) ⇌ CNC(=O)C1(C)CSCN1 + O (water): condensation of the acid with methylamine; -0.425
CC1(C(=O)O)CSCN1 + CO (methanol) ⇌ COC(=O)C1(C)CSCN1 + O (water): esterification with methanol; -0.209
CC1(C(=O)O)CSCN1 + ClCl (chlorine) ⇌ O=C(O)C1(CCl)CSCN1 + Cl (hydrogen chloride): chlorination of a saturated carbon; -1.150
CC1(C(=O)O)CSCN1 + OO (hydrogen peroxide) ⇌ CC1(C(=O)O)CS(=O)CN1 + O (water): oxidation of the sulfur atom with hydrogen peroxide; -2.308
CC1(C(F)(F)F)C(NO)CCCC1(Cl)Br + C (methane) ⇌ CC1(C)C(NO)CCCC1(Cl)Br + FC(F)F (fluoroform): exchange of groups with methane; -0.002
CC1(C(F)(F)F)C(NO)CCCC1(Cl)Br + Cl (hydrogen chloride) ⇌ CC1(C(F)(F)F)C(NO)CCCC1(Cl)Cl + Br (hydrogen bromide): exchange of bromine for chlorine; 0.044
CC1(C(F)(F)F)C(NO)CCCC1(Cl)Br ⇌ CC1(C(F)(F)F)C(Br)=CCCC1NO + Cl (hydrogen chloride): loss of hydrogen chloride; 0.342
CC1(C(F)(F)F)C(NO)CCCC1(Cl)Br + ClCl (chlorine) ⇌ CC1(C(F)(F)F)C(NO)CCC(Cl)C1(Cl)Br + Cl (hydrogen chloride): chlorination of a saturated carbon; -1.129
CC1(C(F)(F)F)C(NO)CCCC1(Cl)Br + ClCl (chlorine) ⇌ CC1(C(F)(F)F)C(NO)CC(Cl)CC1(Cl)Br + Cl (hydrogen chloride): chlorination of a saturated carbon; -1.220
CC1(C(F)(F)F)C(NO)CCCC1(Cl)Br + N (ammonia) ⇌ CC1(C(F)(F)F)C(NO)CCCC1(N)Cl + Br (hydrogen bromide): exchange of bromine for amino; -0.265
CC1(C(F)(F)F)C(NO)CCCC1(Cl)Br ⇌ CC1(C(F)(F)F)C(Cl)=CCCC1NO + Br (hydrogen bromide): loss of hydrogen bromide; 0.407
CC1(C(F)(F)F)C(NO)CCCC1(Cl)Br + O (water) ⇌ CC1(C(F)(F)F)C(NO)CCCC1(O)Br + Cl (hydrogen chloride): exchange of chlorine for hydroxyl; -0.188
CC1(C(F)(F)NNCCO)CCC1C(N)=O + C (methane) ⇌ CCO (ethanol) + CNNC(F)(F)C1(C)CCC1C(N)=O: exchange of groups with methane; 0.228
CC1(C(F)(F)NNCCO)CCC1C(N)=O + ClCl (chlorine) ⇌ NC(=O)C1CCC1(CCl)C(F)(F)NNCCO + Cl (hydrogen chloride): chlorination of a saturated carbon; -1.070
CC1(C(F)(F)NNCCO)CCC1C(N)=O + [H][H] (hydrogen) ⇌ CC(CCCC(N)=O)C(F)(F)NNCCO: opening of the four-membered ring with hydrogen; -1.174
CC1(C(F)(F)NNCCO)CCC1C(N)=O + C (methane) ⇌ CC1CCC1(C)C(F)(F)NNCCO + NC=O (formamide): exchange of groups with methane; 0.503
CC1(C(F)(F)NNCCO)CCC1C(N)=O ⇌ CC1(C(F)(F)NNCC=O)CCC1C(N)=O + [H][H] (hydrogen): loss of hydrogen from the alcohol; 0.853
CC1(C(F)(F)NNCCO)CCC1C(N)=O + [H][H] (hydrogen) ⇌ CCC(C)(CC(N)=O)C(F)(F)NNCCO: opening of the four-membered ring with hydrogen; -1.129
CC1(C(F)(F)NNCCO)CCC1C(N)=O + O (water) ⇌ CC1(C(F)(F)NNCCO)CCC1C(=O)O + N (ammonia): hydrolysis of the C(=O)-N bond; 0.180
CC1(C(F)(F)NNCCO)CCC1C(N)=O + ClCl (chlorine) ⇌ CC1(C(F)(F)NNCC(O)Cl)CCC1C(N)=O + Cl (hydrogen chloride): chlorination of a saturated carbon; -1.287
CC1(C(N)=O)CCCC2CC21N + ClCl (chlorine) ⇌ NC(=O)C1(CCl)CCCC2CC21N + Cl (hydrogen chloride): chlorination of a saturated carbon; -1.260
CC1(C(N)=O)CCCC2CC21N + [H][H] (hydrogen) ⇌ CC1CCCC(C)(C(N)=O)C1N: opening of the three-membered ring with hydrogen; -1.698
CC1(C(N)=O)CCCC2CC21N + C (methane) ⇌ CC1(C)CCCC2CC21N + NC=O (formamide): exchange of groups with methane; 0.421
CC1(C(N)=O)CCCC2CC21N + [H][H] (hydrogen) ⇌ CC1(N)CCCCC1(C)C(N)=O: opening of the three-membered ring with hydrogen; -1.646
CC1(C(N)=O)CCCC2CC21N + ClCl (chlorine) ⇌ CC1(C(N)=O)CCCC2C(Cl)C21N + Cl (hydrogen chloride): chlorination of a saturated carbon; -1.249
CC1(C(N)=O)CCCC2CC21N + O (water) ⇌ CC1(C(=O)O)CCCC2CC21N + N (ammonia): hydrolysis of the C(=O)-N bond; 0.131
CC1(C(N)=O)CCSC1 + OO (hydrogen peroxide) ⇌ CC1(C(N)=O)CCS(=O)C1 + O (water): oxidation of the sulfur atom with hydrogen peroxide; -2.374
CC1(C(N)=O)CCSC1 + O (water) ⇌ CC1(C(=O)O)CCSC1 + N (ammonia): hydrolysis of the C(=O)-N bond; 0.072
CC1(C(N)=O)CCSC1 + ClCl (chlorine) ⇌ NC(=O)C1(CCl)CCSC1 + Cl (hydrogen chloride): chlorination of a saturated carbon; -1.188
CC1(C(N)=O)CCSC1 + ClCl (chlorine) ⇌ CC1(C(N)=O)CSCC1Cl + Cl (hydrogen chloride): chlorination of a saturated carbon; -1.212
CC1(C(N)=O)CCSC1 + C (methane) ⇌ CC1(C)CCSC1 + NC=O (formamide): exchange of groups with methane; 0.357
CC1(C(N)=O)CNC(F)(Cl)C1 ⇌ CC1(C(N)=O)C=C(F)NC1 + Cl (hydrogen chloride): loss of hydrogen chloride; 0.858
CC1(C(N)=O)CNC(F)(Cl)C1 + O (water) ⇌ CC1(C(N)=O)CNC(O)(F)C1 + Cl (hydrogen chloride): exchange of chlorine for hydroxyl; -0.166
CC1(C(N)=O)CNC(F)(Cl)C1 + O (water) ⇌ CC1(C(=O)O)CNC(F)(Cl)C1 + N (ammonia): hydrolysis of the C(=O)-N bond; 0.128
CC1(C(N)=O)CNC(F)(Cl)C1 + C (methane) ⇌ CC1(C)CNC(F)(Cl)C1 + NC=O (formamide): exchange of groups with methane; 0.370
CC1(C(N)=O)CNC(F)(Cl)C1 + ClCl (chlorine) ⇌ NC(=O)C1(CCl)CNC(F)(Cl)C1 + Cl (hydrogen chloride): chlorination of a saturated carbon; -1.193
CC1(C(N)=O)CNC(F)(Cl)C1 + ClCl (chlorine) ⇌ CC1(C(N)=O)CC(F)(Cl)NC1Cl + Cl (hydrogen chloride): chlorination of a saturated carbon; -1.254